Geometry, calculated (gas phase, Å, at the energy minimum)

15
C8H5ClO
C 0.194 -1.482 -0.978
C -1.030 0.847 -0.089
H -1.512 1.752 0.253
C 0.187 0.458 0.475
C 1.932 0.989 2.108
H 1.732 -1.045 0.432
C 0.789 1.287 1.521
C 0.788 -0.718 0.014
H -2.575 0.395 -1.515
Cl -1.760 -2.022 -2.764
C -1.634 0.089 -1.083
C -1.016 -1.073 -1.523
H 0.306 2.192 1.858
H 0.663 -2.389 -1.330
O 2.937 0.720 2.620
SMILES: O=C=Cc1ccc(Cl)cc1

24
C7H12N2O2S
H 0.755 1.451 1.534
H -1.704 0.649 1.123
H 1.498 2.532 0.351
H 0.624 -3.991 0.967
H -1.672 -1.119 -0.574
O -0.781 -1.698 1.741
C 1.286 0.495 -0.311
C 0.588 -3.229 0.193
S 0.450 -1.674 1.011
H -2.544 1.216 -0.326
H 1.391 0.748 -1.368
N -0.495 3.031 -2.446
C -0.606 2.126 0.016
C -1.573 0.934 0.080
O 1.686 -1.413 1.680
C -0.550 2.655 -1.354
H -0.288 -3.372 -0.434
H 1.497 -3.231 -0.399
C 0.799 1.705 0.474
H 2.247 0.155 0.060
C -1.017 -0.258 -0.688
N 0.330 -0.613 -0.233
H -0.974 2.928 0.655
H -0.944 -0.026 -1.753
SMILES: CS(=O)(=O)N1CCC(C#N)CC1

21
C7H9BN2O2
C -0.296 -0.589 -0.616
C -0.059 0.159 1.546
H 1.738 0.839 -1.971
C -0.022 -0.383 -2.056
C -0.461 -1.269 -2.957
N 0.183 0.328 0.229
O 0.353 1.221 3.811
H -0.979 -1.072 3.052
C -1.235 -1.832 1.041
O 1.230 2.302 1.894
H 1.244 2.159 0.939
H 0.247 1.744 -2.103
H -0.264 -1.124 -4.010
H -1.806 -2.709 1.321
B 0.541 1.289 2.469
H 0.877 0.885 -3.519
N -1.003 -1.674 -0.255
C -0.782 -0.932 2.000
H 0.760 1.957 4.272
C 0.754 0.841 -2.439
H -1.017 -2.140 -2.649
SMILES: C=C(C)c1nccc(B(O)O)n1